Distorted molecules, calculated positions (bohr) and forces (hartree/bohr, ±0.00018). Atoms in the order of the SMILES, hydrogens last

CC(C)[C@H]1C[C@@H]1/C=C/O

Energy above the relaxed shape: 0.0508 hartree

C1: at (2.814, 3.498, -2.903); force (0.0027, -0.0258, 0.0235)
C2: at (0.787, 1.244, -2.736); force (0.1059, 0.0115, 0.0074)
C3: at (1.850, -1.022, -4.328); force (-0.0736, 0.0214, 0.0364)
C4: at (0.581, 0.680, 0.020); force (-0.0518, -0.0225, -0.0042)
C5: at (-1.330, 2.064, 1.574); force (-0.0409, 0.0120, -0.0640)
C6: at (-2.026, -0.643, 0.676); force (0.0821, 0.0073, 0.1010)
C7: at (-1.954, -2.750, 2.703); force (-0.0061, 0.0559, -0.0047)
C8: at (-2.332, -2.318, 5.188); force (-0.0179, 0.0475, -0.0406)
O9: at (-2.422, -4.048, 6.937); force (0.0102, -0.0632, 0.0355)
H10: at (2.097, 5.127, -1.771); force (0.0080, -0.0096, -0.0125)
H11: at (3.107, 3.965, -4.889); force (0.0052, 0.0053, 0.0043)
H12: at (4.666, 2.767, -1.947); force (-0.0312, 0.0162, -0.0213)
H13: at (-0.830, 1.957, -3.566); force (-0.0411, 0.0084, -0.0109)
H14: at (3.470, -1.798, -3.642); force (0.0495, -0.0152, 0.0251)
H15: at (2.135, -0.444, -6.174); force (0.0013, 0.0071, -0.0393)
H16: at (0.395, -2.467, -4.116); force (0.0010, -0.0048, -0.0121)
H17: at (2.193, 0.015, 1.116); force (-0.0014, -0.0015, -0.0104)
H18: at (-2.524, 3.606, 0.570); force (0.0262, -0.0255, 0.0189)
H19: at (-0.883, 2.495, 3.436); force (0.0033, 0.0016, 0.0309)
H20: at (-3.356, -0.796, -0.672); force (-0.0398, -0.0034, -0.0484)
H21: at (-1.375, -4.531, 2.052); force (0.0035, -0.0267, -0.0052)
H22: at (-2.912, -0.413, 6.000); force (0.0112, -0.0266, -0.0165)
H23: at (-2.037, -5.766, 6.275); force (-0.0061, 0.0308, 0.0070)

C=C(C)C(=O)CC(=O)O

Energy above the relaxed shape: 0.0659 hartree

C1: at (1.563, 3.474, 1.219); force (-0.0437, -0.1059, -0.0354)
C2: at (-0.346, 1.731, 1.631); force (0.0450, 0.0010, -0.0506)
C3: at (-2.374, 2.136, 3.437); force (-0.0416, -0.0992, 0.0132)
C4: at (-0.514, -0.714, -0.093); force (-0.0194, 0.0460, 0.0592)
O5: at (-2.361, -2.047, 0.344); force (0.0137, -0.0078, -0.0180)
C6: at (1.467, -1.157, -1.977); force (-0.0004, 0.0176, -0.0445)
C7: at (1.368, -3.579, -3.641); force (-0.1567, 0.0252, 0.1314)
O8: at (2.768, -3.880, -5.148); force (0.1532, -0.0312, -0.1525)
O9: at (-0.617, -5.221, -3.273); force (-0.0125, 0.0539, 0.0521)
H10: at (1.575, 4.949, 2.354); force (0.0091, 0.0733, 0.0461)
H11: at (2.934, 3.095, -0.223); force (0.0067, 0.0064, -0.0001)
H12: at (-2.205, 3.782, 4.444); force (0.0050, 0.0360, 0.0287)
H13: at (-4.258, 1.990, 2.574); force (0.0063, 0.0102, -0.0067)
H14: at (-2.683, 0.236, 4.737); force (0.0180, 0.0504, -0.0221)
H15: at (1.552, 0.645, -3.285); force (-0.0061, -0.0387, 0.0194)
H16: at (3.340, -1.176, -1.222); force (0.0102, 0.0008, 0.0145)
H17: at (-1.612, -4.230, -1.830); force (0.0130, -0.0381, -0.0347)